Conformers (computed, isolated molecules, atoms numbered as in the SMILES, hydrogens last, ±0.4 kJ/mol)

CC(C)(C)[C@@H]1CC[C@H]([C@H]2CO2)CC1:

conformer: shape, ΔE (kJ/mol)
- 1: C1-C2-C5-C6 -68°; C7-C8-C9-C10 92°, 0.0
- 2: C1-C2-C5-C6 170°; C7-C8-C9-C10 -142°; C2 on C5 axial; C9 on C8 equatorial, 1.3
- 3: C1-C2-C5-C6 -67°; C7-C8-C9-C10 92°, 2.0
- 4: C1-C2-C5-C6 72°; C7-C8-C9-C10 -25°, 3.0
- 5: C1-C2-C5-C6 73°; C7-C8-C9-C10 96°, 3.1

CN(COC(=O)[C@H]1CC[C@H]2CSCC[C@H]21)c1nc[nH]c1B(O)O:

- 1: C1-N2-C3-O4 70°; N2-C3-O4-C5 -133°; C3-O4-C5-O6 -2°; O4-C5-C7-C8 167°; C1-N2-C16-N17 -1°; C9 on C10 axial; C7 on C15 equatorial, 0.0
- 2: C1-N2-C3-O4 64°; N2-C3-O4-C5 127°; C3-O4-C5-O6 1°; O4-C5-C7-C8 -29°; C1-N2-C16-N17 -22°, 0.5
- 3: C1-N2-C3-O4 -67°; N2-C3-O4-C5 -175°; C3-O4-C5-O6 -2°; O4-C5-C7-C8 20°; C1-N2-C16-N17 5°; C9 on C10 axial; C7 on C15 equatorial, 3.9
- 4: C1-N2-C3-O4 60°; N2-C3-O4-C5 81°; C3-O4-C5-O6 9°; O4-C5-C7-C8 91°; C1-N2-C16-N17 159°, 13.3
- 5: C1-N2-C3-O4 74°; N2-C3-O4-C5 -99°; C3-O4-C5-O6 -2°; O4-C5-C7-C8 -27°; C1-N2-C16-N17 -170°, 15.5

CN(COC(=O)[C@H]1CC[C@@H]2CSCC[C@H]21)c1nc[nH]c1B(O)O:

- 1: C1-N2-C3-O4 62°; N2-C3-O4-C5 96°; C3-O4-C5-O6 10°; O4-C5-C7-C8 148°; C1-N2-C16-N17 -47°; C9 on C10 equatorial; C7 on C15 equatorial, 0.0
- 2: C1-N2-C3-O4 71°; N2-C3-O4-C5 -97°; C3-O4-C5-O6 5°; O4-C5-C7-C8 154°; C1-N2-C16-N17 -43°; C9 on C10 equatorial; C7 on C15 equatorial, 3.4
- 3: C1-N2-C3-O4 57°; N2-C3-O4-C5 103°; C3-O4-C5-O6 -1°; O4-C5-C7-C8 -20°; C1-N2-C16-N17 -44°, 20.3
- 4: C1-N2-C3-O4 -100°; N2-C3-O4-C5 174°; C3-O4-C5-O6 -5°; O4-C5-C7-C8 28°; C1-N2-C16-N17 -17°; C9 on C10 equatorial; C7 on C15 equatorial, 25.0
- 5: C1-N2-C3-O4 -65°; N2-C3-O4-C5 171°; C3-O4-C5-O6 -2°; O4-C5-C7-C8 -55°; C1-N2-C16-N17 134°; C9 on C10 equatorial; C7 on C15 equatorial, 38.3

CC(=O)[C@H]1CC[C@]2(/C=N/c3nnn[nH]3)CCCC[C@@H]2O1:

- 1: C1-C2-C4-C5 -105°; C6-C7-C8-N9 -19°; C8-N9-C10-N11 19°; C2 on C4 equatorial; C8 on C7 axial; C15 on C7 equatorial; C18 on C19 axial; C6 on C7 axial; C8 on C7 equatorial; O20 on C19 equatorial, 0.0
- 2: C1-C2-C4-C5 -105°; C6-C7-C8-N9 143°; C8-N9-C10-N11 -15°; C2 on C4 equatorial; C8 on C7 axial; C15 on C7 equatorial; C18 on C19 axial; C6 on C7 axial; C8 on C7 equatorial; O20 on C19 equatorial, 4.0
- 3: C1-C2-C4-C5 -100°; C6-C7-C8-N9 -95°; C8-N9-C10-N11 -22°; C2 on C4 equatorial; C8 on C7 axial; C15 on C7 equatorial; C18 on C19 axial; C6 on C7 axial; C8 on C7 equatorial; O20 on C19 equatorial, 4.8

CC(=O)[C@H]1CC[C@]2(/C=N\c3nnn[nH]3)CCCC[C@H]2O1:

- 1: C1-C2-C4-C5 -104°; C6-C7-C8-N9 -82°; C8-N9-C10-N11 52°; C2 on C4 equatorial; C8 on C7 axial; C15 on C7 equatorial; C18 on C19 equatorial; C6 on C7 equatorial; C8 on C7 axial; O20 on C19 equatorial, 0.0
- 2: C1-C2-C4-C5 -109°; C6-C7-C8-N9 -49°; C8-N9-C10-N11 -53°; C2 on C4 equatorial; C8 on C7 axial; C15 on C7 equatorial; C18 on C19 equatorial; C6 on C7 equatorial; C8 on C7 axial; O20 on C19 equatorial, 3.4
- 3: C1-C2-C4-C5 -167°; C6-C7-C8-N9 -40°; C8-N9-C10-N11 -71°; hydrogen bond N14-H···O3 2.26 Å, 19.5
- 4: C1-C2-C4-C5 -151°; C6-C7-C8-N9 -48°; C8-N9-C10-N11 -56°, 28.3

C#CC/C=C/C=C/C=C/[SiH3]:

- 1: C2-C3-C4-C5 0°; C4-C5-C6-C7 180°; C6-C7-C8-C9 -180°, 0.0
- 2: C2-C3-C4-C5 -122°; C4-C5-C6-C7 -179°; C6-C7-C8-C9 -179°, 2.8
- 3: C2-C3-C4-C5 0°; C4-C5-C6-C7 -179°; C6-C7-C8-C9 25°, 13.0
- 4: C2-C3-C4-C5 0°; C4-C5-C6-C7 -30°; C6-C7-C8-C9 179°, 13.2
- 5: C2-C3-C4-C5 -125°; C4-C5-C6-C7 -30°; C6-C7-C8-C9 179°, 15.6